## Calculated isomers (isolated molecules, 298.15 K, machine-learned potential, ±0.2 kcal/mol)

### C11H11ClO2

isomer	relative enthalpy (kcal/mol)
O=C(Cl)/C=C/[C@H](O)Cc1ccccc1	0.0
O=C(Cl)/C=C\[C@H](O)Cc1ccccc1	1.1

### C7H11FN2O3S2

isomer	relative enthalpy (kcal/mol)
COC(=O)[C@H]1[C@H](S)[C@@H](F)SCN1C(N)=O	0.0
COC(=O)[C@H]1[C@H](S)[C@H](F)SCN1C(N)=O	1.5
COC(=O)[C@H]1[C@@H](S)[C@H](F)SCN1C(N)=O	2.3
COC(=O)[C@H]1[C@@H](S)[C@@H](F)SCN1C(N)=O	2.9